Distorted molecules: computed positions (Å) and forces (eV/Å, ±0.009); atoms in the order of the SMILES, hydrogens last

# CC(=O)O[C@H](O)CC(=O)CCO

Energy above the relaxed shape: 0.341 eV

{"atoms": ["C", "C", "O", "O", "C", "O", "C", "C", "O", "C", "C", "O", "H", "H", "H", "H", "H", "H", "H", "H", "H", "H", "H", "H"],
 "positions": [[3.271, 0.243, 1.809], [1.89, -0.225, 2.179], [1.469, -0.235, 3.326], [1.208, -0.544, 1.1], [-0.19, -0.863, 1.413], [-0.313, -2.052, 2.108], [-0.868, -1.091, 0.089], [-0.961, 0.159, -0.726], [-0.914, 1.28, -0.234], [-1.282, -0.015, -2.218], [-1.498, 1.301, -2.957], [-2.635, 1.986, -2.395], [3.894, 0.44, 2.698], [3.752, -0.535, 1.193], [3.267, 1.117, 1.198], [-0.61, 0.002, 1.932], [0.0, -1.781, 3.049], [-0.357, -1.847, -0.458], [-1.9, -1.445, 0.261], [-0.429, -0.515, -2.643], [-2.143, -0.659, -2.346], [-0.562, 1.901, -2.896], [-1.702, 1.153, -3.972], [-2.359, 2.28, -1.524]],
 "forces": [[0.961, -1.081, 0.534], [1.128, 1.195, 1.182], [-0.11, -0.373, -0.943], [-1.325, -0.536, 0.064], [-0.39, -0.334, -0.79], [1.091, 1.227, 2.778], [-0.402, 0.726, 0.371], [-1.024, 1.203, -0.755], [0.255, -0.812, -0.116], [0.376, 0.569, 0.281], [0.267, 0.65, 2.337], [0.66, -0.13, -0.561], [-0.513, -0.21, -0.395], [-0.145, 0.227, 0.316], [-0.371, 0.684, -0.386], [0.219, -0.194, 0.049], [-0.685, -0.977, -2.096], [0.42, -0.72, -0.402], [0.404, 0.134, 0.002], [0.415, -0.473, -0.318], [-0.207, -0.239, 0.131], [-0.661, -0.137, 0.098], [-0.415, -0.375, -1.433], [0.051, -0.025, 0.054]]}

# COc1cccc(Cc2ccc(C)cc2)c1

Energy above the relaxed shape: 11.373 eV

{"atoms": ["C", "O", "C", "C", "C", "C", "C", "C", "C", "C", "C", "C", "C", "C", "C", "C", "H", "H", "H", "H", "H", "H", "H", "H", "H", "H", "H", "H", "H", "H", "H", "H"],
 "positions": [[-2.964, 1.758, 1.54], [-2.04, 2.025, 2.566], [-0.669, 1.884, 2.259], [0.061, 1.758, 3.504], [1.396, 1.65, 3.279], [2.059, 1.455, 1.849], [1.03, 1.414, 0.832], [1.411, 1.178, -0.588], [0.883, -0.088, -1.07], [1.263, -1.549, -0.404], [0.738, -2.445, -1.047], [-0.045, -2.524, -2.259], [-0.652, -3.882, -2.749], [-0.082, -1.429, -2.772], [0.405, -0.127, -2.395], [-0.281, 1.531, 1.031], [-3.875, 1.911, 1.941], [-2.831, 2.411, 0.583], [-3.012, 0.698, 1.121], [-0.373, 2.137, 4.253], [2.206, 1.793, 4.116], [3.178, 1.368, 1.728], [1.288, 1.934, -1.383], [2.789, 1.023, -0.537], [1.748, -1.418, 0.386], [0.649, -3.678, -0.533], [-1.354, -4.235, -2.309], [-1.16, -3.63, -3.84], [0.225, -4.579, -2.902], [-0.713, -1.296, -3.558], [0.135, 0.631, -2.697], [-1.101, 1.377, 0.024]],
 "forces": [[2.286, -0.556, -3.431], [0.764, -0.03, -0.752], [-3.972, -1.538, 3.405], [3.325, -0.786, -8.65], [5.336, -0.188, -1.131], [-4.082, 0.443, 2.63], [5.905, 0.026, -0.48], [5.294, -0.604, 0.245], [1.786, -3.412, -2.301], [-2.196, 10.46, -4.283], [-3.993, -13.339, -1.313], [1.195, -8.977, 5.715], [8.711, 6.178, -8.577], [-1.368, 10.356, -5.911], [4.715, -14.503, 10.224], [-4.159, 0.179, -2.903], [-2.966, 0.853, 1.307], [-0.16, -0.738, 1.784], [0.724, 0.944, 0.842], [-3.003, 2.123, 6.084], [-1.874, -0.513, -1.422], [-1.711, 0.133, -0.033], [-0.257, 0.183, 0.923], [-3.847, 0.489, -0.364], [3.865, 0.063, 6.7], [1.008, 3.402, -1.064], [-8.084, -4.253, 6.251], [1.586, -0.692, 2.382], [-1.29, 0.548, 0.159], [-1.63, -0.006, -2.936], [-4.653, 13.117, -6.486], [2.747, 0.636, 3.388]]}